Bond lengths and angles, computed (isolated molecules, atoms numbered as in the SMILES, hydrogens last):

C[P@](CO)[C@@]12NCC[C@@H]1CNCN2

bond,length (Å)
C1-P2,1.841
P2-C3,1.854
C3-O4,1.409
P2-C5,1.882
C5-N6,1.465
N6-C7,1.479
C7-C8,1.535
C8-C9,1.540
C9-C10,1.521
C10-N11,1.457
N11-C12,1.450
C12-N13,1.458
C9-C5,1.538
N13-C5,1.471

angle,value (degrees)
C1-P2-C3,99.3
C1-P2-C5,99.7
C3-P2-C5,101.4
P2-C3-O4,117.0
P2-C5-N6,112.9
P2-C5-C9,112.5
P2-C5-N13,111.5
N6-C5-C9,101.1
N6-C5-N13,109.9
C9-C5-N13,108.5
C5-N6-C7,106.3
N6-C7-C8,104.2
C7-C8-C9,105.5
C8-C9-C10,114.2

C[P@](CO)[C@H]1O[C@H]2SCO[C@]2(C#N)O1

bond,length (Å)
C1-P2,1.826
P2-C3,1.855
C3-O4,1.411
P2-C5,1.849
C5-O6,1.425
O6-C7,1.403
C7-S8,1.788
S8-C9,1.886
C9-O10,1.436
O10-C11,1.392
C11-C12,1.492
C12#N13,1.156
C11-O14,1.389
O14-C5,1.491
C11-C7,1.509

angle,value (degrees)
C1-P2-C3,101.5
C1-P2-C5,101.3
C3-P2-C5,96.6
P2-C3-O4,117.5
P2-C5-O6,110.8
P2-C5-O14,115.7
O6-C5-O14,106.3
C5-O6-C7,99.8
O6-C7-S8,126.3
O6-C7-C11,101.1
S8-C7-C11,103.3
C7-S8-C9,85.6
S8-C9-O10,110.3
C9-O10-C11,105.1

C[P@](CO)[C@H]1O[C@@H]2SCO[C@]2(C#N)O1

bond,length (Å)
C1-P2,1.828
P2-C3,1.854
C3-O4,1.411
P2-C5,1.855
C5-O6,1.403
O6-C7,1.399
C7-S8,1.816
S8-C9,1.821
C9-O10,1.414
O10-C11,1.382
C11-C12,1.473
C12#N13,1.155
C11-O14,1.408
O14-C5,1.445
C11-C7,1.561

angle,value (degrees)
C1-P2-C3,101.8
C1-P2-C5,99.3
C3-P2-C5,97.1
P2-C3-O4,117.8
P2-C5-O6,109.8
P2-C5-O14,113.9
O6-C5-O14,104.7
C5-O6-C7,106.0
O6-C7-S8,116.3
O6-C7-C11,103.8
S8-C7-C11,104.5
C7-S8-C9,91.3
S8-C9-O10,106.3
C9-O10-C11,108.8

C[P@](CO)[C@H]1O[C@@H]2SCO[C@@]2(C#N)O1

bond,length (Å)
C1-P2,1.832
P2-C3,1.843
C3-O4,1.422
P2-C5,1.858
C5-O6,1.445
O6-C7,1.402
C7-S8,1.792
S8-C9,1.884
C9-O10,1.435
O10-C11,1.386
C11-C12,1.495
C12#N13,1.156
C11-O14,1.389
O14-C5,1.462
C11-C7,1.507

angle,value (degrees)
C1-P2-C3,100.6
C1-P2-C5,97.9
C3-P2-C5,96.2
P2-C3-O4,111.5
P2-C5-O6,110.5
P2-C5-O14,107.8
O6-C5-O14,107.9
C5-O6-C7,101.3
O6-C7-S8,124.9
O6-C7-C11,100.7
S8-C7-C11,103.0
C7-S8-C9,86.1
S8-C9-O10,110.2
C9-O10-C11,105.0